Bond lengths and angles, computed (isolated molecules, atoms numbered as in the SMILES, hydrogens last)

**COC(=O)[C@H](CN)CCC#N**

| bond | length (Å) |
| --- | --- |
| C1-O2 | 1.432 |
| O2-C3 | 1.339 |
| C3=O4 | 1.206 |
| C3-C5 | 1.514 |
| C5-C6 | 1.529 |
| C6-N7 | 1.460 |
| C5-C8 | 1.524 |
| C8-C9 | 1.531 |
| C9-C10 | 1.464 |
| C10#N11 | 1.156 |
| C1-H12 | 1.087 |
| C1-H13 | 1.087 |
| C1-H14 | 1.084 |
| C5-H15 | 1.094 |
| C6-H16 | 1.087 |
| C6-H17 | 1.095 |
| N7-H18 | 1.011 |
| N7-H19 | 1.010 |
| C8-H20 | 1.092 |
| C8-H21 | 1.090 |
| C9-H22 | 1.089 |
| C9-H23 | 1.088 |

| angle | value (degrees) |
| --- | --- |
| C1-O2-C3 | 114.5 |
| O2-C3-O4 | 123.4 |
| O2-C3-C5 | 111.3 |
| O4-C3-C5 | 125.3 |
| C3-C5-C6 | 109.6 |
| C3-C5-C8 | 110.7 |
| C6-C5-C8 | 111.9 |
| C5-C6-N7 | 110.2 |
| C5-C8-C9 | 113.7 |
| C8-C9-C10 | 111.5 |
| C9-C10-N11 | 177.7 |

**COC(=O)[C@H](CN)CCl**

| bond | length (Å) |
| --- | --- |
| C1-O2 | 1.433 |
| O2-C3 | 1.341 |
| C3=O4 | 1.206 |
| C3-C5 | 1.518 |
| C5-C6 | 1.525 |
| C6-N7 | 1.459 |
| C5-C8 | 1.523 |
| C8-Cl9 | 1.788 |
| C1-H10 | 1.086 |
| C1-H11 | 1.084 |
| C1-H12 | 1.087 |
| C5-H13 | 1.094 |
| C6-H14 | 1.093 |
| C6-H15 | 1.088 |
| N7-H16 | 1.011 |
| N7-H17 | 1.009 |
| C8-H18 | 1.083 |
| C8-H19 | 1.085 |

| angle | value (degrees) |
| --- | --- |
| C1-O2-C3 | 114.5 |
| O2-C3-O4 | 123.1 |
| O2-C3-C5 | 111.8 |
| O4-C3-C5 | 125.0 |
| C3-C5-C6 | 110.1 |
| C3-C5-C8 | 110.5 |
| C6-C5-C8 | 112.6 |
| C5-C6-N7 | 110.3 |
| C5-C8-Cl9 | 110.6 |

**COC(=O)[C@H](CN)COc1ccccc1**

| bond | length (Å) |
| --- | --- |
| C1-O2 | 1.433 |
| O2-C3 | 1.341 |
| C3=O4 | 1.206 |
| C3-C5 | 1.512 |
| C5-C6 | 1.520 |
| C6-N7 | 1.459 |
| C5-C8 | 1.522 |
| C8-O9 | 1.416 |
| O9-C10 | 1.363 |
| C10:C11 | 1.391 |
| C11:C12 | 1.395 |
| C12:C13 | 1.386 |
| C13:C14 | 1.394 |
| C14:C15 | 1.384 |
| C15:C10 | 1.396 |
| C1-H16 | 1.086 |
| C1-H17 | 1.084 |
| C1-H18 | 1.087 |
| C5-H19 | 1.091 |
| C6-H20 | 1.088 |
| C6-H21 | 1.096 |
| N7-H22 | 1.010 |
| N7-H23 | 1.011 |
| C8-H24 | 1.095 |
| C8-H25 | 1.092 |
| C11-H26 | 1.079 |
| C12-H27 | 1.081 |
| C13-H28 | 1.080 |
| C14-H29 | 1.081 |
| C15-H30 | 1.080 |

| angle | value (degrees) |
| --- | --- |
| C1-O2-C3 | 114.5 |
| O2-C3-O4 | 123.2 |
| O2-C3-C5 | 111.5 |
| O4-C3-C5 | 125.3 |
| C3-C5-C6 | 110.7 |
| C3-C5-C8 | 108.5 |
| C6-C5-C8 | 112.0 |
| C5-C6-N7 | 110.2 |
| C5-C8-O9 | 107.1 |
| C8-O9-C10 | 117.1 |
| O9-C10-C11 | 124.3 |
| O9-C10-C15 | 115.6 |
| C11-C10-C15 | 120.1 |
| C10-C11-C12 | 119.2 |

**COC(=O)[C@H](CN)Cc1ccc(Cl)cc1**

| bond | length (Å) |
| --- | --- |
| C1-O2 | 1.432 |
| O2-C3 | 1.342 |
| C3=O4 | 1.207 |
| C3-C5 | 1.510 |
| C5-C6 | 1.526 |
| C6-N7 | 1.460 |
| C5-C8 | 1.542 |
| C8-C9 | 1.503 |
| C9:C10 | 1.395 |
| C10:C11 | 1.390 |
| C11:C12 | 1.388 |
| C12-Cl13 | 1.733 |
| C12:C14 | 1.388 |
| C14:C15 | 1.390 |
| C15:C9 | 1.395 |
| C1-H16 | 1.084 |
| C1-H17 | 1.087 |
| C1-H18 | 1.086 |
| C5-H19 | 1.093 |
| C6-H20 | 1.090 |
| C6-H21 | 1.095 |
| N7-H22 | 1.011 |
| N7-H23 | 1.012 |
| C8-H24 | 1.089 |
| C8-H25 | 1.090 |
| C10-H26 | 1.082 |
| C11-H27 | 1.080 |
| C14-H28 | 1.080 |
| C15-H29 | 1.083 |

| angle | value (degrees) |
| --- | --- |
| C1-O2-C3 | 114.6 |
| O2-C3-O4 | 122.9 |
| O2-C3-C5 | 111.4 |
| O4-C3-C5 | 125.6 |
| C3-C5-C6 | 110.9 |
| C3-C5-C8 | 109.1 |
| C6-C5-C8 | 113.3 |
| C5-C6-N7 | 111.6 |
| C5-C8-C9 | 111.9 |
| C8-C9-C10 | 120.9 |
| C8-C9-C15 | 120.5 |
| C10-C9-C15 | 118.5 |
| C9-C10-C11 | 121.0 |
| C10-C11-C12 | 119.2 |

**COC(=O)C[C@H](C=O)CN**

| bond | length (Å) |
| --- | --- |
| C1-O2 | 1.432 |
| O2-C3 | 1.340 |
| C3=O4 | 1.205 |
| C3-C5 | 1.506 |
| C5-C6 | 1.524 |
| C6-C7 | 1.507 |
| C7=O8 | 1.208 |
| C6-C9 | 1.524 |
| C9-N10 | 1.461 |
| C1-H11 | 1.087 |
| C1-H12 | 1.083 |
| C1-H13 | 1.086 |
| C5-H14 | 1.093 |
| C5-H15 | 1.089 |
| C6-H16 | 1.096 |
| C7-H17 | 1.107 |
| C9-H18 | 1.089 |
| C9-H19 | 1.094 |
| N10-H20 | 1.010 |
| N10-H21 | 1.011 |

| angle | value (degrees) |
| --- | --- |
| C1-O2-C3 | 114.5 |
| O2-C3-O4 | 123.5 |
| O2-C3-C5 | 111.0 |
| O4-C3-C5 | 125.5 |
| C3-C5-C6 | 112.1 |
| C5-C6-C7 | 109.5 |
| C5-C6-C9 | 112.9 |
| C7-C6-C9 | 111.9 |
| C6-C7-O8 | 124.8 |
| C6-C9-N10 | 110.5 |

**COC(=O)C[C@H](CN)B(O)O**

| bond | length (Å) |
| --- | --- |
| C1-O2 | 1.430 |
| O2-C3 | 1.347 |
| C3=O4 | 1.205 |
| C3-C5 | 1.504 |
| C5-C6 | 1.533 |
| C6-C7 | 1.530 |
| C7-N8 | 1.471 |
| C6-B9 | 1.591 |
| B9-O10 | 1.355 |
| B9-O11 | 1.365 |
| C1-H12 | 1.084 |
| C1-H13 | 1.087 |
| C1-H14 | 1.087 |
| C5-H15 | 1.088 |
| C5-H16 | 1.089 |
| C6-H17 | 1.097 |
| C7-H18 | 1.092 |
| C7-H19 | 1.095 |
| N8-H20 | 1.013 |
| N8-H21 | 1.011 |
| O10-H22 | 0.977 |
| O11-H23 | 0.960 |

| angle | value (degrees) |
| --- | --- |
| C1-O2-C3 | 114.4 |
| O2-C3-O4 | 122.8 |
| O2-C3-C5 | 111.4 |
| O4-C3-C5 | 125.8 |
| C3-C5-C6 | 113.0 |
| C5-C6-C7 | 110.9 |
| C5-C6-B9 | 111.9 |
| C7-C6-B9 | 112.5 |
| C6-C7-N8 | 110.3 |
| C6-B9-O10 | 122.1 |
| C6-B9-O11 | 118.2 |
| O10-B9-O11 | 119.6 |